Computed conformers of Nc1ccc(/C=C\[C@@H]2C[C@@H]2Br)cc1 (gas phase, atoms numbered as in the SMILES, hydrogens last, machine-learned potential, ±0.004 eV)

{"conformer": "1", "shape": "H14-N1-C2-C3 27°; C4-C5-C6-C7 144°; C6-C7-C8-C9 -168°", "delta_e_ev": 0.000}
{"conformer": "2", "shape": "H14-N1-C2-C3 -27°; C4-C5-C6-C7 34°; C6-C7-C8-C9 -121°", "delta_e_ev": 0.004}
{"conformer": "3", "shape": "H14-N1-C2-C3 -156°; C4-C5-C6-C7 -33°; C6-C7-C8-C9 -50°", "delta_e_ev": 0.037}
{"conformer": "4", "shape": "H14-N1-C2-C3 -156°; C4-C5-C6-C7 148°; C6-C7-C8-C9 -50°", "delta_e_ev": 0.038}